# Reaction energies (calculated, gas phase, 298.15 K, machine-learned potential, ±3 kJ/mol)

reaction: type | heat of reaction (kJ/mol) | ΔG (kJ/mol)
- CCCNS(=O)(=O)c1cccc(C2CC2)c1 + ClCl (chlorine) = CCCNS(=O)(=O)c1ccc(Cl)c(C2CC2)c1 + Cl (hydrogen chloride): chlorination of the aromatic ring | -121 | -119
- CCCNS(=O)(=O)c1cccc(C2CC2)c1 + O[N+](=O)[O-] (nitric acid) = CCCNS(=O)(=O)c1cc(C2CC2)ccc1[N+](=O)[O-] + O (water): nitration of the aromatic ring with nitric acid | -108 | -98
- O=CC1CC(=O)N(C=O)C1 + NO (hydroxylamine) = O=CN1CC(C=NO)CC1=O + O (water): oxime formation | -57 | -52
- O=CC1CC(=O)N(C=O)C1 + O (water) = O=CN1CC(C(O)O)CC1=O: hydration of the carbonyl group | -36 | 12